**Enthalpies of homolysis of COCC1C=N1 (calculated, isolated molecules, 298.15 K, some bonds left out, from a machine-learned potential, ±0.018 eV)**

bond: radicals formed, enthalpy of homolysis (eV)
- C-O: [CH3] (methyl radical) + [O]CC1C=N1, 3.623
- C-C: [CH2]OC + [CH]1C=N1, 3.922
- C-H: [CH2]OCC1C=N1 + [H] (hydrogen atom), 4.180
- C-H: COC[C]1C=N1 + [H] (hydrogen atom), 4.457
- C-H: COCC1[C]=N1 + [H] (hydrogen atom), 4.300